Bonds broken and formed, calculated (isolated molecules, 298.15 K, bond dissociation enthalpies in kJ/mol, ±2 kJ/mol)

CC(C)(CN)C(=O)O + C → CC(=O)C(C)(C)CN + O
Broken: C-O in CC(C)(CN)C(=O)O 458.0, C-H in C 438.0
Formed: C-C in CC(=O)C(C)(C)CN 349.7, O-H in O 496.4
ΔH = 896.0 - 846.1 = 49.9 kJ/mol